Enthalpies of homolysis (calculated, gas phase, 298.15 K, ±0.5 kcal/mol)

Oc1ccc(S)nc1:

{"bond": "S-H", "radicals_formed": "Oc1ccc([S])nc1 + [H]", "enthalpy_of_homolysis_kcal_per_mol": 83.6}
{"bond": "O-H", "radicals_formed": "[O]c1ccc(S)nc1 + [H]", "enthalpy_of_homolysis_kcal_per_mol": 84.6}
{"bond": "C-S", "radicals_formed": "Oc1cc[c]nc1 + [SH]", "enthalpy_of_homolysis_kcal_per_mol": 85.1}
{"bond": "C-H", "radicals_formed": "Oc1[c]nc(S)cc1 + [H]", "enthalpy_of_homolysis_kcal_per_mol": 107.0}
{"bond": "C-O", "radicals_formed": "[OH] + Sc1cc[c]cn1", "enthalpy_of_homolysis_kcal_per_mol": 111.2}
{"bond": "C-H", "radicals_formed": "Oc1[c]cc(S)nc1 + [H]", "enthalpy_of_homolysis_kcal_per_mol": 113.3}
{"bond": "C-H", "radicals_formed": "Oc1c[c]c(S)nc1 + [H]", "enthalpy_of_homolysis_kcal_per_mol": 113.4}

Sc1ccc(Cl)nc1:

{"bond": "S-H", "radicals_formed": "[S]c1ccc(Cl)nc1 + [H]", "enthalpy_of_homolysis_kcal_per_mol": 80.4}
{"bond": "C-S", "radicals_formed": "[SH] + Clc1cc[c]cn1", "enthalpy_of_homolysis_kcal_per_mol": 88.4}
{"bond": "C-Cl", "radicals_formed": "Sc1cc[c]nc1 + [Cl]", "enthalpy_of_homolysis_kcal_per_mol": 93.2}
{"bond": "C-H", "radicals_formed": "Sc1[c]nc(Cl)cc1 + [H]", "enthalpy_of_homolysis_kcal_per_mol": 108.1}
{"bond": "C-H", "radicals_formed": "Sc1[c]cc(Cl)nc1 + [H]", "enthalpy_of_homolysis_kcal_per_mol": 113.0}
{"bond": "C-H", "radicals_formed": "Sc1c[c]c(Cl)nc1 + [H]", "enthalpy_of_homolysis_kcal_per_mol": 114.5}

C#Cc1cc(C)ccn1:

{"bond": "C-H", "radicals_formed": "C#Cc1cc([CH2])ccn1 + [H]", "enthalpy_of_homolysis_kcal_per_mol": 90.9}
{"bond": "C-C", "radicals_formed": "C#Cc1c[c]ccn1 + [CH3]", "enthalpy_of_homolysis_kcal_per_mol": 103.8}
{"bond": "C-H", "radicals_formed": "C#Cc1cc(C)c[c]n1 + [H]", "enthalpy_of_homolysis_kcal_per_mol": 107.3}
{"bond": "C-H", "radicals_formed": "C#Cc1cc(C)[c]cn1 + [H]", "enthalpy_of_homolysis_kcal_per_mol": 113.5}
{"bond": "C-H", "radicals_formed": "C#Cc1[c]c(C)ccn1 + [H]", "enthalpy_of_homolysis_kcal_per_mol": 113.8}
{"bond": "C-H", "radicals_formed": "[C]#Cc1cc(C)ccn1 + [H]", "enthalpy_of_homolysis_kcal_per_mol": 132.3}
{"bond": "C-C", "radicals_formed": "[C]#C + Cc1c[c]ncc1", "enthalpy_of_homolysis_kcal_per_mol": 133.1}